## Calculated proton affinities (isolated molecules, 298.15 K, ±0.02 eV)

### NCC(N)C(=O)NCCc1ccccc1

| ion formed | atom | proton affinity (eV) |
| --- | --- | --- |
| NCC([NH3+])C(=O)NCCc1ccccc1 | N | 10.196 |
| NC(C[NH3+])C(=O)NCCc1ccccc1 | N | 10.177 |
| NCC(N)C(=[OH+])NCCc1ccccc1 | O | 10.132 |

### CP(C)C1=CC([SiH3])C1

| ion formed | atom | proton affinity (eV) |
| --- | --- | --- |
| C[PH+](C)C1=CC([SiH3])C1 | P | 9.958 |

### O=C1C=CC(=O)C(O)=C1

| ion formed | atom | proton affinity (eV) |
| --- | --- | --- |
| O=C1C=CC(=[OH+])C=C1O | O | 8.622 |
| O=C1C=CC(=[OH+])C(O)=C1 | O | 8.178 |

### N#CCC=NC(=O)CCO

| ion formed | atom | proton affinity (eV) |
| --- | --- | --- |
| N#CCC=[NH+]C(=O)CCO | N | 9.274 |
| N#CCC=NC(=[OH+])CCO | O | 9.199 |
| [NH+]#CCC=NC(=O)CCO | N | 8.045 |

### CCOc1ccc(Cl)c(SC(C)NC(F)F)c1[N+](=O)[O-]

| ion formed | atom | proton affinity (eV) |
| --- | --- | --- |
| CCOc1ccc(Cl)c(SC(C)[NH2+]C(F)F)c1[N+](=O)[O-] | N | 9.378 |
| CCOc1ccc(Cl)c([SH+]C(C)NC(F)F)c1[N+](=O)[O-] | S | 8.830 |

### C=C(C)C=CC(N)=O

| ion formed | atom | proton affinity (eV) |
| --- | --- | --- |
| C=C(C)C=CC(N)=[OH+] | O | 9.300 |